**Calculated effects of one substituent (gas phase, 298.15 K, ±2 kJ/mol)**

Bond dissociation enthalpy

| substituent | molecule | product | bond dissociation enthalpy (kJ/mol) |
| --- | --- | --- | --- |
| benzyl | NCOC(=O)c1cccc(Cc2ccccc2)c1 | [CH2]N + [O]C(=O)c1cccc(Cc2ccccc2)c1 | 363.8 |
| methyl | Cc1cccc(C(=O)OCN)c1 | Cc1cccc(C([O])=O)c1 + [CH2]N | 363.9 |
| methoxy | COc1cccc(C(=O)OCN)c1 | COc1cccc(C([O])=O)c1 + [CH2]N | 365.0 |
| hydroxy | NCOC(=O)c1cccc(O)c1 | [CH2]N + [O]C(=O)c1cccc(O)c1 | 366.2 |
| hydroxymethyl | NCOC(=O)c1cccc(CO)c1 | [CH2]N + [O]C(=O)c1cccc(CO)c1 | 366.2 |
| mercapto | NCOC(=O)c1cccc(S)c1 | [CH2]N + [O]C(=O)c1cccc(S)c1 | 366.5 |
| fluoro | NCOC(=O)c1cccc(F)c1 | [CH2]N + [O]C(=O)c1cccc(F)c1 | 367.9 |
| bromo | NCOC(=O)c1cccc(Br)c1 | [CH2]N + [O]C(=O)c1cccc(Br)c1 | 368.6 |
| phenyl | NCOC(=O)c1cccc(-c2ccccc2)c1 | [CH2]N + [O]C(=O)c1cccc(-c2ccccc2)c1 | 370.8 |
| methylsulfonyl | CS(=O)(=O)c1cccc(C(=O)OCN)c1 | CS(=O)(=O)c1cccc(C([O])=O)c1 + [CH2]N | 371.7 |
| acetoxy | CC(=O)Oc1cccc(C(=O)OCN)c1 | CC(=O)Oc1cccc(C([O])=O)c1 + [CH2]N | 372.7 |
| carbamoyl | NCOC(=O)c1cccc(C(N)=O)c1 | [CH2]N + NC(=O)c1cccc(C([O])=O)c1 | 373.1 |

| substituent | molecule | product | bond dissociation enthalpy (kJ/mol) |
| --- | --- | --- | --- |
| dimethylamino | CN(C)CS(=O)(=O)NCC1CC1 | CN(C)C[S](=O)=O + [NH]CC1CC1 | 278.4 |
| methoxy | COCS(=O)(=O)NCC1CC1 | COC[S](=O)=O + [NH]CC1CC1 | 307.5 |
| tert-butyl | CC(C)(C)CS(=O)(=O)NCC1CC1 | CC(C)(C)C[S](=O)=O + [NH]CC1CC1 | 311.4 |
| cyclopropyl | O=S(=O)(CC1CC1)NCC1CC1 | O=[S](=O)CC1CC1 + [NH]CC1CC1 | 313.8 |
| vinyl | C=CCS(=O)(=O)NCC1CC1 | C=CC[S](=O)=O + [NH]CC1CC1 | 316.5 |
| acetoxy | CC(=O)OCS(=O)(=O)NCC1CC1 | CC(=O)OC[S](=O)=O + [NH]CC1CC1 | 318.6 |
| phenyl | O=S(=O)(Cc1ccccc1)NCC1CC1 | O=[S](=O)Cc1ccccc1 + [NH]CC1CC1 | 319.0 |
| fluoro | O=S(=O)(CF)NCC1CC1 | O=[S](=O)CF + [NH]CC1CC1 | 321.3 |
| chloro | O=S(=O)(CCl)NCC1CC1 | O=[S](=O)CCl + [NH]CC1CC1 | 325.2 |
| formyl | O=CCS(=O)(=O)NCC1CC1 | O=CC[S](=O)=O + [NH]CC1CC1 | 325.3 |
| methoxycarbonyl | COC(=O)CS(=O)(=O)NCC1CC1 | COC(=O)C[S](=O)=O + [NH]CC1CC1 | 328.1 |
| nitro | O=[N+]([O-])CS(=O)(=O)NCC1CC1 | O=[N+]([O-])C[S](=O)=O + [NH]CC1CC1 | 333.2 |

Proton affinity

| substituent | molecule | product | proton affinity (kJ/mol) |
| --- | --- | --- | --- |
| H | C=CCOCOC | C=CC[OH+]COC | 815.6 |
| ethynyl | C#CCOCOCC=C | C#CCOC[OH+]CC=C | 819.3 |
| difluoromethyl | C=CCOCOCC(F)F | C=CC[OH+]COCC(F)F | 827.7 |
| mercapto | C=CCOCOCS | C=CC[OH+]COCS | 839.5 |
| 2-thienyl | C=CCOCOCc1cccs1 | C=CC[OH+]COCc1cccs1 | 860.6 |
| methylsulfonyl | C=CCOCOCS(C)(=O)=O | C=CC[OH+]COCS(C)(=O)=O | 862.7 |
| 2-furyl | C=CCOCOCc1ccco1 | C=CC[OH+]COCc1ccco1 | 870.1 |
| acetoxy | C=CCOCOCOC(C)=O | C=CC[OH+]COCOC(C)=O | 879.8 |